Proton affinities of CCCNC(=O)NCOC (calculated, isolated molecules, 298.15 K, from a machine-learned potential, ±0.5 kcal/mol)

ion formed: atom | proton affinity (kcal/mol)
CCCNC(=[OH+])NCOC: O | 221.4